# Binding of pairs of molecules, computed (isolated molecules, best geometry found, against the relaxed molecules far apart, machine-learned potential, ±0.1 kcal/mol)

pair	interaction energy (kcal/mol)	closest contact
OC[C@@H](S)CS with acetonitrile, CC#N	-3.6	O···H 2.42 Å
Fc1ccco1 with ethylene, C=C	-2.1	O···H 2.66 Å
O=C=NCCO with dimethyl ether, COC	-4.8	H···O 2.41 Å
ethylene oxide, C1CO1 with chlorobenzene, Clc1ccccc1	-3.8	O···H 2.35 Å
C#CC1CCC1 with hydrogen fluoride, F	-6.0	C···H 2.17 Å
N#CCCS with acetone, CC(C)=O	-7.2	H···O 2.26 Å
fluoroform, FC(F)F with sulfur dioxide, O=S=O	-2.6	H···O 2.59 Å
bromine, BrBr with bromine, BrBr	-2.4	Br···Br 3.35 Å